Geometry and vibrations, calculated (isolated molecules, Å, at the energy minimum)

CC(C)(C)[C@@H]1C[C@H](C(=O)O)CO1, C9H16O3:

Vibrational wavenumbers, cm⁻¹: 30, 59, 73, 146, 200, 211, 241, 258, 271, 307, 313, 342, 350, 382, 444, 478, 534, 565, 599, 652, 677, 771, 786, 830, 874, 946, 954, 954, 965, 982, 1002, 1028, 1032, 1071, 1080, 1119, 1127, 1168, 1202, 1236, 1250, 1260, 1274, 1311, 1315, 1322, 1352, 1385, 1397, 1401, 1406, 1415, 1433, 1483, 1492, 1495, 1500, 1513, 1515, 1524, 1529, 1814, 2964, 2998, 3025, 3029, 3039, 3078, 3089, 3097, 3101, 3109, 3112, 3126, 3128, 3141, 3144, 3772
Zero-point energy: 644 kJ/mol
Entropy at 298.15 K (vibrations below 60 cm^-1 counted as 60): 457.1 J/(mol K)
Rotational constants (GHz): 1.721, 0.616, 0.565

28
CC(C)(C)[C@@H]1C[C@H](C(=O)O)CO1
H -2.6244 0.0266 -2.2265
H -3.3948 -0.9478 -0.0425
C 2.7684 -0.5420 0.2237
H 0.9204 2.0701 -0.7711
H -3.0746 0.6092 0.7273
C 0.9129 1.0259 -0.4671
H -1.6170 -2.1142 -1.3348
C -0.3885 0.6853 0.2941
H -0.8782 1.6222 0.5953
C -0.8519 -1.5327 -0.8188
H 1.0707 1.6093 2.2750
C -1.4198 -0.1652 -0.4460
H -0.5484 -2.0795 0.0725
H 1.7298 -0.0123 2.6068
C 1.2479 0.6106 1.8593
O 2.6525 -1.2072 -0.7711
H 4.0703 -1.6792 0.9265
H 0.0128 -1.4553 -1.4767
H -2.3513 -0.8634 1.3831
H -2.2521 1.5697 -1.4570
H -1.0148 0.7227 -2.3953
C 2.0262 0.7345 0.5448
H 1.0439 0.4106 -1.3531
C -1.8475 0.5863 -1.7051
C -2.6330 -0.3538 0.4636
O 0.0305 0.0085 1.4800
O 3.6354 -0.8647 1.2082
H 2.7744 1.5256 0.6050

C=C[C@@H](CC(=O)O)N/C=C\CC#N, C9H12N2O2:

Vibrational wavenumbers, cm⁻¹: 34, 46, 60, 78, 95, 102, 132, 180, 192, 225, 287, 346, 356, 406, 425, 450, 479, 565, 595, 603, 630, 683, 698, 729, 773, 884, 894, 910, 951, 952, 953, 970, 1007, 1019, 1074, 1093, 1172, 1182, 1190, 1245, 1259, 1297, 1307, 1313, 1332, 1354, 1360, 1390, 1426, 1462, 1470, 1482, 1526, 1693, 1713, 1824, 2290, 3000, 3034, 3080, 3115, 3144, 3153, 3158, 3184, 3227, 3240, 3566, 3722
Zero-point energy: 531 kJ/mol
Entropy at 298.15 K (vibrations below 60 cm^-1 counted as 60): 495.4 J/(mol K)
Rotational constants (GHz): 0.907, 0.660, 0.417

25
C=C[C@@H](CC(=O)O)N/C=C\CC#N
C 1.5707 -1.6822 -0.8690
H -0.3092 -1.7133 0.1158
C 0.5833 -1.0773 0.0826
H 2.0322 -0.3638 1.5170
H 1.4574 -2.0281 1.7958
O 0.1470 0.8083 2.5847
H -0.3807 3.2060 -0.8080
H 0.4473 -3.3881 -1.3760
H -0.6744 1.0908 3.0143
O -0.7188 -1.2268 2.9828
C 0.1087 -0.5345 2.4556
C -1.2950 1.5005 -1.7703
H -2.0197 3.4800 -1.3654
C -1.3638 2.7392 -0.9134
H 0.0383 0.9036 0.4225
N -2.1921 2.2448 1.5272
H -0.5329 -0.4178 -2.1396
C 1.3650 -2.8303 -1.5105
N 0.2417 0.2796 -0.3442
H -1.8502 1.4975 -2.6940
C -1.8556 2.4761 0.4453
H 2.4868 -1.1206 -1.0158
C -0.5579 0.4240 -1.4598
C 1.1662 -1.0242 1.5013
H 2.1057 -3.2434 -2.1791

OC/C=C/[C@@H]1C[C@@H]1c1ccncc1, C11H13NO:

Vibrational wavenumbers, cm⁻¹: 20, 28, 74, 100, 139, 161, 203, 261, 321, 334, 385, 400, 426, 481, 504, 536, 619, 677, 743, 765, 824, 840, 850, 870, 887, 923, 952, 981, 994, 1004, 1007, 1010, 1046, 1071, 1077, 1091, 1108, 1122, 1130, 1177, 1195, 1224, 1240, 1245, 1273, 1286, 1327, 1354, 1359, 1402, 1415, 1433, 1443, 1496, 1513, 1535, 1603, 1648, 1720, 3021, 3096, 3134, 3145, 3150, 3158, 3170, 3172, 3173, 3191, 3199, 3238, 3834
Zero-point energy: 571 kJ/mol
Entropy at 298.15 K (vibrations below 60 cm^-1 counted as 60): 459.0 J/(mol K)
Rotational constants (GHz): 1.060, 0.496, 0.385

26
OC/C=C/[C@@H]1C[C@@H]1c1ccncc1
C -2.9768 -0.7450 -0.4323
H 0.9261 2.9140 -1.2320
H -3.8856 -0.2288 -0.1506
H -1.9760 -0.3365 1.4210
H 2.0700 3.8602 -0.2764
O 0.1629 4.1263 0.2805
C 0.4114 -1.5494 1.0014
H -1.8586 -2.3756 -2.9974
C 1.3773 2.0721 0.6712
N -2.9685 -1.2911 -1.6531
H 0.1895 -2.0423 1.9388
H 2.5067 -2.2855 1.0665
C 1.1687 3.2519 -0.2203
H 0.1341 -2.5927 -1.5503
C 1.1785 0.8126 0.2751
H 1.7123 -0.1612 2.1346
C 1.3640 -0.3684 1.1322
C 1.8188 -1.6672 0.5110
C -1.8546 -1.9309 -2.0104
H 0.8590 0.6285 -0.7471
C -0.7312 -2.0493 -1.1977
H -0.6388 3.6094 0.3837
C -0.7435 -1.4741 0.0680
H 1.9796 -1.6514 -0.5574
H 1.6823 2.2816 1.6915
C -1.9079 -0.8075 0.4495